# Calculated reaction thermochemistry (gas phase, 298.15 K, ±0.04 eV)

reaction	heat of reaction (eV)
OC(C=COc1ccccc1)c1ccc(Cl)cc1 + O -> OC(COc1ccccc1)C(O)c1ccc(Cl)cc1	-0.496
OC(C=COc1ccccc1)c1ccc(Cl)cc1 + Cl -> OC(c1ccc(Cl)cc1)C(Cl)COc1ccccc1	-0.636